Computed effects of one substituent (gas phase, 298.15 K, machine-learned potential, ±0.02 eV)

Hydrolysis of the C(=O)-O bond with O:

| substituent | molecule | product | reaction enthalpy (eV) |
| --- | --- | --- | --- |
| fluoro | O=C(NCCO)OCF | O=C(O)NCCO + OCF | -0.006 |
| formyl | O=CCOC(=O)NCCO | O=C(O)NCCO + O=CCO | 0.023 |
| nitro | O=C(NCCO)OC[N+](=O)[O-] | O=C(O)NCCO + O=[N+]([O-])CO | 0.035 |
| carbamoyl | NC(=O)COC(=O)NCCO | NC(=O)CO + O=C(O)NCCO | 0.043 |
| cyano | N#CCOC(=O)NCCO | N#CCO + O=C(O)NCCO | 0.096 |
| vinyl | C=CCOC(=O)NCCO | C=CCO + O=C(O)NCCO | 0.139 |
| amino | NCOC(=O)NCCO | NCO + O=C(O)NCCO | 0.151 |
| aminomethyl | NCCOC(=O)NCCO | NCCO + O=C(O)NCCO | 0.162 |
| H | COC(=O)NCCO | CO + O=C(O)NCCO | 0.189 |
| ethyl | CCCOC(=O)NCCO | CCCO + O=C(O)NCCO | 0.193 |
| tert-butyl | CC(C)(C)COC(=O)NCCO | CC(C)(C)CO + O=C(O)NCCO | 0.193 |
| isopropyl | CC(C)COC(=O)NCCO | CC(C)CO + O=C(O)NCCO | 0.196 |

Proton affinity:

| substituent | molecule | product | proton affinity (eV) |
| --- | --- | --- | --- |
| methylsulfonyl | C#CCNC(=O)NS(C)(=O)=O | C#CCNC(=[OH+])NS(C)(=O)=O | 9.059 |
| fluoromethyl | C#CCNC(=O)NCF | C#CCNC(=[OH+])NCF | 9.223 |
| H | C#CCNC(N)=O | C#CCNC(N)=[OH+] | 9.304 |
| 2-furyl | C#CCNC(=O)Nc1ccco1 | C#CCNC(=[OH+])Nc1ccco1 | 9.403 |
| 4-fluorophenyl | C#CCNC(=O)Nc1ccc(F)cc1 | C#CCNC(=[OH+])Nc1ccc(F)cc1 | 9.507 |
| carboxymethyl | C#CCNC(=O)NCC(=O)O | C#CCNC(=[OH+])NCC(=O)O | 9.521 |
| allyl | C#CCNC(=O)NCC=C | C#CCNC(=[OH+])NCC=C | 9.607 |